Effects of one substituent (computed, isolated molecules, 298.15 K, ±0.6 kcal/mol):

Bond dissociation enthalpy

substituent,molecule,product,bond dissociation enthalpy (kcal/mol)
4-nitrophenyl,O=[N+]([O-])c1ccc(-c2ccc([SiH3])cc2)cc1,O=[N+]([O-])c1ccc(-c2[c]cc([SiH3])cc2)cc1 + [H],112.4
4-pyridyl,[SiH3]c1ccc(-c2ccncc2)cc1,[SiH3]c1c[c]c(-c2ccncc2)cc1 + [H],112.4
vinyl,C=Cc1ccc([SiH3])cc1,C=Cc1[c]cc([SiH3])cc1 + [H],111.9
H,silylbenzene ([SiH3]c1ccccc1),[SiH3]c1c[c]ccc1 + [H],112.4
4-chlorophenyl,[SiH3]c1ccc(-c2ccc(Cl)cc2)cc1,[SiH3]c1c[c]c(-c2ccc(Cl)cc2)cc1 + [H],112.3

Deprotonation enthalpy

substituent,molecule,product,deprotonation enthalpy (kcal/mol)
methoxycarbonyl,COC(=O)CNC(=O)CN(C)C,COC(=O)[CH-]NC(=O)CN(C)C,361.6
methylsulfonyl,CN(C)CC(=O)NCS(C)(=O)=O,CN(C)CC(=O)N[CH-]S(C)(=O)=O,362.2
formyl,CN(C)CC(=O)NCC=O,CN(C)CC(=O)N[CH-]C=O,351.9
carboxy,CN(C)CC(=O)NCC(=O)O,CN(C)CC(=O)N[CH-]C(=O)O,358.5
carbamoyl,CN(C)CC(=O)NCC(N)=O,CN(C)CC(=O)N[CH-]C(N)=O,365.4

Hydrolysis of the C(=O)-N bond with O

substituent,molecule,product,reaction enthalpy (kcal/mol)
H,CSCNC(=O)c1ccccc1,CSCN + O=C(O)c1ccccc1,4.9
chloro,CSC(Cl)NC(=O)c1ccccc1,CSC(N)Cl + O=C(O)c1ccccc1,1.1
ethyl,CCC(NC(=O)c1ccccc1)SC,CCC(N)SC + O=C(O)c1ccccc1,5.8
ethynyl,C#CC(NC(=O)c1ccccc1)SC,C#CC(N)SC + O=C(O)c1ccccc1,4.4
methoxy,COC(NC(=O)c1ccccc1)SC,COC(N)SC + O=C(O)c1ccccc1,2.3